A relaxed molecule, calculated positions (Å). Atoms in the order of the SMILES, hydrogens last

CSCNC(=O)COc1ccccc1:

C1: at (0.07, 1.33, 2.49)
S2: at (-1.10, 0.07, 3.03)
C3: at (-0.09, -1.40, 2.71)
N4: at (0.17, -1.64, 1.32)
C5: at (1.40, -1.46, 0.77)
O6: at (2.40, -1.15, 1.40)
C7: at (1.47, -1.75, -0.72)
O8: at (0.23, -1.62, -1.39)
C9: at (-0.20, -0.35, -1.64)
C10: at (0.49, 0.80, -1.28)
C11: at (-0.06, 2.05, -1.59)
C12: at (-1.28, 2.15, -2.24)
C13: at (-1.96, 0.99, -2.59)
C14: at (-1.43, -0.26, -2.29)
H15: at (-0.39, 2.29, 2.69)
H16: at (0.26, 1.25, 1.43)
H17: at (1.00, 1.25, 3.05)
H18: at (0.87, -1.31, 3.21)
H19: at (-0.65, -2.23, 3.14)
H20: at (-0.60, -1.80, 0.69)
H21: at (2.25, -1.13, -1.16)
H22: at (1.77, -2.80, -0.84)
H23: at (1.44, 0.75, -0.77)
H24: at (0.49, 2.94, -1.31)
H25: at (-1.69, 3.12, -2.47)
H26: at (-2.92, 1.05, -3.09)
H27: at (-1.95, -1.17, -2.56)